Reaction thermochemistry, computed (isolated molecules, 298.15 K, ±4 kJ/mol)

reaction: type, heat of reaction (kJ/mol), Gibbs energy of reaction (kJ/mol)
CNC(OC1(O)CCCC1)c1nnc(OC(F)(F)F)s1 + C → CNCOC1(O)CCCC1 + Cc1nnc(OC(F)(F)F)s1: exchange of groups with methane, 25, 10
CNC(OC1(O)CCCC1)c1nnc(OC(F)(F)F)s1 → CNC(OC1=CCCC1)c1nnc(OC(F)(F)F)s1 + O: loss of water, 67, 17